# Computed proton affinities (isolated molecules, 298.15 K, from a machine-learned potential, ±2 kJ/mol)

## NCOc1ncncn1

ion formed: atom, proton affinity (kJ/mol)
- NCOc1nc[nH+]cn1: N, 895.9
- [NH3+]COc1ncncn1: N, 876.5
- NCOc1ncnc[nH+]1: N, 874.3

## O=CC1NC1[N+](=O)[O-]

- O=CC1[NH2+]C1[N+](=O)[O-]: N, 816.1

## CP(C)N1C=CCC1

- C[PH+](C)N1C=CCC1: P, 963.6
- CP(C)[NH+]1C=CCC1: N, 932.5

## NCC1CCCC1CO

- [NH3+]CC1CCCC1CO: N, 969.8

## CC(=O)C=CCC(=O)O

- CC(=[OH+])C=CCC(=O)O: O, 851.2

## C=COCC(=C)OC

- C=C[OH+]CC(=C)OC: O, 809.1
- C=COCC(=C)[OH+]C: O, 799.5